Proton affinities of CC(=O)NCC(=NO)c1ccccc1, calculated (gas phase, 298.15 K, ±0.6 kcal/mol)

ion formed	atom	proton affinity (kcal/mol)
CC(=O)NCC(=[NH+]O)c1ccccc1	N	223.9
CC(=[OH+])NCC(=NO)c1ccccc1	O	219.1